Conformers (computed, isolated molecules, atoms numbered as in the SMILES, hydrogens last, machine-learned potential, ±0.4 kJ/mol)

C=C[C@@](O)(CP(C)C)OC:

conformer  shape                                                                                        energy above the lowest (kJ/mol)
1          C1-C2-C3-O4 -8°; C2-C3-O4-H14 169°; C2-C3-C5-P6 -180°; C3-C5-P6-C7 -94°; C2-C3-O9-C10 62°    0.0
2          C1-C2-C3-O4 -6°; C2-C3-O4-H14 174°; C2-C3-C5-P6 63°; C3-C5-P6-C7 -169°; C2-C3-O9-C10 57°     8.9
3          C1-C2-C3-O4 122°; C2-C3-O4-H14 -53°; C2-C3-C5-P6 -60°; C3-C5-P6-C7 170°; C2-C3-O9-C10 -179°  13.1
4          C1-C2-C3-O4 -1°; C2-C3-O4-H14 82°; C2-C3-C5-P6 -69°; C3-C5-P6-C7 94°; C2-C3-O9-C10 65°       13.3
5          C1-C2-C3-O4 119°; C2-C3-O4-H14 -53°; C2-C3-C5-P6 73°; C3-C5-P6-C7 175°; C2-C3-O9-C10 -178°   14.1

CC(C)[C@@H](O)CC(=O)CC(C)(C)C:

conformer  shape                                                                                                                        energy above the lowest (kJ/mol)
1          C1-C2-C4-O5 56°; C2-C4-O5-H22 -175°; C2-C4-C6-C7 179°; C4-C6-C7-O8 8°; C6-C7-C9-C10 104°; hydrogen bond O5-H···O8 2.03 Å     0.0
2          C1-C2-C4-O5 179°; C2-C4-O5-H22 -176°; C2-C4-C6-C7 179°; C4-C6-C7-O8 9°; C6-C7-C9-C10 102°; hydrogen bond O5-H···O8 2.02 Å    0.1
3          C1-C2-C4-O5 170°; C2-C4-O5-H22 -175°; C2-C4-C6-C7 174°; C4-C6-C7-O8 15°; C6-C7-C9-C10 101°; hydrogen bond O5-H···O8 2.06 Å   0.7
4          C1-C2-C4-O5 -64°; C2-C4-O5-H22 -173°; C2-C4-C6-C7 176°; C4-C6-C7-O8 11°; C6-C7-C9-C10 -172°; hydrogen bond O5-H···O8 2.07 Å  1.9
5          C1-C2-C4-O5 -66°; C2-C4-O5-H22 169°; C2-C4-C6-C7 171°; C4-C6-C7-O8 54°; C6-C7-C9-C10 178°; hydrogen bond O5-H···O8 1.98 Å    4.9

OB(O)[C@@]12CCC[C@@H](O)[C@@H]1CCC2:

conformer  shape                                                                                                                                                                               energy above the lowest (kJ/mol)
1          H14-O1-B2-O3 -178°; O1-B2-O3-H15 -176°; O1-B2-C4-C5 79°; C7-C8-O9-H23 -49°; B2 on C4 axial; C13 on C4 equatorial; O9 on C8 axial; C11 on C10 axial; hydrogen bond O3-H···O9 1.78 Å  0.0
2          H14-O1-B2-O3 179°; O1-B2-O3-H15 1°; O1-B2-C4-C5 -86°; C7-C8-O9-H23 179°; B2 on C4 equatorial; C13 on C4 axial; O9 on C8 equatorial; C11 on C10 equatorial                           10.6
3          H14-O1-B2-O3 1°; O1-B2-O3-H15 3°; O1-B2-C4-C5 -162°; C7-C8-O9-H23 162°; B2 on C4 axial; C13 on C4 equatorial; O9 on C8 axial; C11 on C10 axial                                      10.8
4          H14-O1-B2-O3 -1°; O1-B2-O3-H15 1°; O1-B2-C4-C5 -73°; C7-C8-O9-H23 176°; B2 on C4 equatorial; C13 on C4 axial; O9 on C8 equatorial; C11 on C10 equatorial                            22.1

COC(=O)[C@@H]1CCCC[C@@H]2SCN[C@@H]21:

conformer  shape                              energy above the lowest (kJ/mol)
1          C1-O2-C3-O4 2°; O2-C3-C5-C6 -172°  0.0
2          C1-O2-C3-O4 -1°; O2-C3-C5-C6 -86°  0.8
3          C1-O2-C3-O4 -2°; O2-C3-C5-C6 11°   2.4
4          C1-O2-C3-O4 -3°; O2-C3-C5-C6 15°   4.1
5          C1-O2-C3-O4 5°; O2-C3-C5-C6 -164°  5.8

COC(=O)[C@@H]1CCCC[C@H]2SCN[C@@H]21:

conformer  shape                                                               energy above the lowest (kJ/mol)
1          C1-O2-C3-O4 -1°; O2-C3-C5-C6 -78°; hydrogen bond N13-H···O4 2.17 Å  0.0
2          C1-O2-C3-O4 0°; O2-C3-C5-C6 86°                                     5.4
3          C1-O2-C3-O4 5°; O2-C3-C5-C6 -135°                                   13.7

COC(=O)[C@@H]1CCCC[C@H]2SCN[C@H]21:

conformer  shape                                                             energy above the lowest (kJ/mol)
1          C1-O2-C3-O4 1°; O2-C3-C5-C6 -103°                                 0.0
2          C1-O2-C3-O4 -2°; O2-C3-C5-C6 71°                                  2.2
3          C1-O2-C3-O4 4°; O2-C3-C5-C6 -134°                                 6.7
4          C1-O2-C3-O4 0°; O2-C3-C5-C6 21°; hydrogen bond N13-H···O4 2.24 Å  12.7
5          C1-O2-C3-O4 0°; O2-C3-C5-C6 -99°                                  18.8